Computed isomers (isolated molecules, 298.15 K)

**C15H13NO2 (±1.2 kJ/mol)**

isomer: enthalpy above the lowest of these (kJ/mol)
CC(=O)O[C@H]1C=C[C@@H](c2ccc(C#N)cc2)C=C1: 0
CC(=O)O[C@H]1C=C[C@H](c2ccc(C#N)cc2)C=C1: 1

**C11H13NO4 (±3 kJ/mol)**

O=C(O)CNC(=O)OCCc1ccccc1: 0
CC(=O)OCNc1cccc(OC(C)=O)c1: 52
N=C(COc1ccccc1)OCCC(=O)O: 121
COc1ccc([C@@H](N[C@H]2CO2)C(=O)O)cc1: 238
CCCC(=O)[C@@H](O)c1ccc([N+](=O)[O-])cc1: 367

**C11H12N2S (±3 kJ/mol)**

CSc1nc2ccc(C3CC3)cc2[nH]1: 67
C=C[C@@H](CC#N)N/C=C\c1cccs1: 176
CSc1ccc2ccc(CN)cc2n1: 0
CSc1ccc2nc(C3CC3)[nH]c2c1: 62
C/N=C(\Cc1ccc(C#N)cc1)SC: 85
CN(C)c1ncccc1-c1cccs1: 73
CCc1ccc(Sc2ccn[nH]2)cc1: 75
CSc1c[nH]c(Cc2ccccc2)n1: 17

**C8H13BN6O5 (±1.3 kJ/mol)**

N[C@@H]1[C@@H](C(=O)Oc2c[nH]nn2)O[C@]2(B(O)O)NNC[C@H]12: 0
N[C@@H]1[C@@H](C(=O)Oc2c[nH]nn2)O[C@@]2(B(O)O)NNC[C@@H]12: 15
N[C@H]1[C@@H](C(=O)Oc2c[nH]nn2)O[C@@]2(B(O)O)NNC[C@@H]12: 17
N[C@@H]1[C@H](C(=O)Oc2c[nH]nn2)O[C@]2(B(O)O)NNC[C@@H]12: 102

**C2H4FN (±0.9 kJ/mol)**

N=CCF: 70
CC(=N)F: 0
N/C=C\F: 72
C/N=C/F: 58

**C7H8N2O3S (±1 kJ/mol)**

NS(=O)(=O)c1ccccc1/C=N/O: 0
NS(=O)(=O)c1ccccc1/C=N\O: 9